**Reaction enthalpies from bond strengths (computed, isolated molecules, 298.15 K, bond dissociation enthalpies in kJ/mol, machine-learned potential, ±3 kJ/mol)**

CCc1ccc2c(OC(C)=O)c[nH]c2c1 + hydrogen chloride, Cl -> CC(=O)Oc1c[nH]c2cc(Cl)ccc12 + ethane, CC
Broken: C-C in CCc1ccc2c(OC(C)=O)c[nH]c2c1 427.8, Cl-H in hydrogen chloride, Cl 431.1
Formed: C-Cl in CC(=O)Oc1c[nH]c2cc(Cl)ccc12 406.5, C-H in ethane, CC 422.8
ΔH = 858.9 - 829.3 = 29.6 kJ/mol